Conformers, calculated (isolated molecules, atoms numbered as in the SMILES, hydrogens last, from a machine-learned potential, ±0.4 kJ/mol)

N#CCCC(O)(O)S

conformer,shape,relative energy (kJ/mol)
1,C2-C3-C4-C5 -59°; C3-C4-C5-O6 76°; C4-C5-O6-H13 -55°; C4-C5-O7-H14 -179°; C4-C5-S8-H15 -91°,0.00
2,C2-C3-C4-C5 180°; C3-C4-C5-O6 63°; C4-C5-O6-H13 177°; C4-C5-O7-H14 -165°; C4-C5-S8-H15 73°,0.44
3,C2-C3-C4-C5 -178°; C3-C4-C5-O6 -174°; C4-C5-O6-H13 -163°; C4-C5-O7-H14 -178°; C4-C5-S8-H15 71°,0.86
4,C2-C3-C4-C5 177°; C3-C4-C5-O6 -54°; C4-C5-O6-H13 -73°; C4-C5-O7-H14 -170°; C4-C5-S8-H15 58°,1.17
5,C2-C3-C4-C5 180°; C3-C4-C5-O6 56°; C4-C5-O6-H13 179°; C4-C5-O7-H14 -55°; C4-C5-S8-H15 -83°,2.10

N#CCCC(O)(O)c1ccc(C#N)cc1

conformer,shape,relative energy (kJ/mol)
1,C2-C3-C4-C5 58°; C3-C4-C5-O6 45°; C4-C5-O6-H20 -177°; C4-C5-O7-H21 55°; C4-C5-C8-C9 -78°,0.00
2,C2-C3-C4-C5 178°; C3-C4-C5-O6 -59°; C4-C5-O6-H20 -176°; C4-C5-O7-H21 55°; C4-C5-C8-C9 -94°,4.85
3,C2-C3-C4-C5 -79°; C3-C4-C5-O6 -60°; C4-C5-O6-H20 -66°; C4-C5-O7-H21 -173°; C4-C5-C8-C9 -107°,6.22
4,C2-C3-C4-C5 -179°; C3-C4-C5-O6 58°; C4-C5-O6-H20 176°; C4-C5-O7-H21 68°; C4-C5-C8-C9 99°,8.21
5,C2-C3-C4-C5 65°; C3-C4-C5-O6 -70°; C4-C5-O6-H20 179°; C4-C5-O7-H21 60°; C4-C5-C8-C9 -91°,10.06

N#CCCC(O)(O)c1ccncc1

conformer,shape,relative energy (kJ/mol)
1,C2-C3-C4-C5 59°; C3-C4-C5-O6 -76°; C4-C5-O6-H18 56°; C4-C5-O7-H19 -179°; C4-C5-C8-C9 99°,0.00
2,C2-C3-C4-C5 -76°; C3-C4-C5-O6 174°; C4-C5-O6-H18 179°; C4-C5-O7-H19 50°; C4-C5-C8-C9 -75°,4.00
3,C2-C3-C4-C5 177°; C3-C4-C5-O6 -178°; C4-C5-O6-H18 56°; C4-C5-O7-H19 -177°; C4-C5-C8-C9 -94°,4.04
4,C2-C3-C4-C5 -177°; C3-C4-C5-O6 58°; C4-C5-O6-H18 174°; C4-C5-O7-H19 70°; C4-C5-C8-C9 -77°,7.84
5,C2-C3-C4-C5 -81°; C3-C4-C5-O6 -178°; C4-C5-O6-H18 -172°; C4-C5-O7-H19 -66°; C4-C5-C8-C9 -108°,8.33

N#Cc1ccc(C(O)(O)CC=O)cc1

conformer,shape,relative energy (kJ/mol)
1,C5-C6-C7-O8 160°; C6-C7-O8-H17 171°; C6-C7-O9-H18 69°; C6-C7-C10-C11 -174°; C7-C10-C11-O12 25°; hydrogen bond O8-H···O12 1.92 Å,0.00
2,C5-C6-C7-O8 18°; C6-C7-O8-H17 -75°; C6-C7-O9-H18 -66°; C6-C7-C10-C11 70°; C7-C10-C11-O12 16°; hydrogen bond O8-H···O12 1.96 Å,11.17
3,C5-C6-C7-O8 -137°; C6-C7-O8-H17 58°; C6-C7-O9-H18 175°; C6-C7-C10-C11 -64°; C7-C10-C11-O12 -122°,13.26
4,C5-C6-C7-O8 -153°; C6-C7-O8-H17 58°; C6-C7-O9-H18 178°; C6-C7-C10-C11 62°; C7-C10-C11-O12 -126°,14.47

N#Cc1ccc(C(O)(O)CCCl)cc1

conformer,shape,relative energy (kJ/mol)
1,C5-C6-C7-O8 24°; C6-C7-O8-H17 -167°; C6-C7-O9-H18 -66°; C6-C7-C10-C11 -168°; C7-C10-C11-Cl12 -69°,0.00
2,C5-C6-C7-O8 -157°; C6-C7-O8-H17 62°; C6-C7-O9-H18 176°; C6-C7-C10-C11 64°; C7-C10-C11-Cl12 179°,6.03
3,C5-C6-C7-O8 22°; C6-C7-O8-H17 -159°; C6-C7-O9-H18 -64°; C6-C7-C10-C11 64°; C7-C10-C11-Cl12 79°,7.66
4,C5-C6-C7-O8 22°; C6-C7-O8-H17 175°; C6-C7-O9-H18 -56°; C6-C7-C10-C11 -178°; C7-C10-C11-Cl12 -180°,9.19

N#Cc1ccc(C(O)(O)CCF)cc1

conformer,shape,relative energy (kJ/mol)
1,C5-C6-C7-O8 -160°; C6-C7-O8-H17 -164°; C6-C7-O9-H18 -66°; C6-C7-C10-C11 -174°; C7-C10-C11-F12 -63°,0.00
2,C5-C6-C7-O8 -161°; C6-C7-O8-H17 -157°; C6-C7-O9-H18 -62°; C6-C7-C10-C11 72°; C7-C10-C11-F12 76°,9.01
3,C5-C6-C7-O8 -136°; C6-C7-O8-H17 52°; C6-C7-O9-H18 -173°; C6-C7-C10-C11 -61°; C7-C10-C11-F12 76°,12.29
4,C5-C6-C7-O8 -160°; C6-C7-O8-H17 177°; C6-C7-O9-H18 -57°; C6-C7-C10-C11 -175°; C7-C10-C11-F12 -176°,15.04